## Vibrations, calculated (gas phase, harmonic)

### CC(=O)c1ncccc1C(N)=O, C8H8N2O2

Harmonic vibrations (cm^-1): 42, 57, 95, 126, 175, 234, 265, 323, 366, 396, 416, 494, 503, 562, 605, 610, 624, 676, 710, 763, 794, 820, 845, 976, 984, 1016, 1044, 1077, 1091, 1142, 1150, 1168, 1241, 1274, 1318, 1395, 1402, 1456, 1469, 1474, 1485, 1602, 1630, 1637, 1740, 1753, 3060, 3138, 3172, 3180, 3208, 3221, 3508, 3692
Zero-point energy: 402.0 kJ/mol
Entropy at 298.15 K (vibrations below 60 cm^-1 counted as 60): 430.2 J/(mol K)
Rotational constants (GHz): 1.119, 1.040, 0.576

### CCO[C@H]1C[C@]1(S[C@H](c1nnon1)N(C)C)C(C)(C)C, C13H24N4O2S

Harmonic vibrations (cm^-1): 20, 38, 50, 55, 69, 81, 91, 94, 108, 133, 157, 174, 197, 230, 238, 248, 254, 263, 267, 275, 297, 302, 307, 320, 335, 354, 373, 399, 403, 422, 444, 470, 503, 518, 556, 622, 660, 685, 744, 780, 807, 822, 828, 839, 869, 894, 916, 935, 939, 949, 952, 963, 999, 1043, 1044, 1048, 1051, 1062, 1068, 1074, 1074, 1104, 1124, 1155, 1161, 1189, 1190, 1191, 1196, 1242, 1253, 1260, 1274, 1297, 1305, 1308, 1312, 1359, 1386, 1399, 1402, 1412, 1429, 1440, 1446, 1456, 1472, 1481, 1487, 1489, 1492, 1496, 1501, 1503, 1508, 1508, 1510, 1522, 1522, 1532, 1533, 1568, 2970, 2973, 2996, 3015, 3028, 3036, 3039, 3048, 3076, 3083, 3088, 3100, 3109, 3113, 3117, 3119, 3123, 3124, 3128, 3130, 3134, 3137, 3150, 3244
Zero-point energy: 976.2 kJ/mol
Entropy at 298.15 K (vibrations below 60 cm^-1 counted as 60): 650.2 J/(mol K)
Rotational constants (GHz): 0.428, 0.277, 0.201

### CCO[C@H]1C[C@]1(S[C@@H](c1nnon1)N(C)C)C(C)(C)C, C13H24N4O2S

Harmonic vibrations (cm^-1): 29, 34, 40, 57, 70, 74, 90, 104, 118, 140, 160, 183, 208, 216, 229, 238, 249, 255, 263, 269, 287, 300, 324, 332, 338, 364, 379, 396, 406, 430, 441, 480, 504, 509, 562, 583, 662, 704, 742, 767, 776, 822, 823, 827, 875, 881, 905, 927, 947, 948, 949, 958, 1005, 1046, 1048, 1055, 1059, 1062, 1076, 1088, 1092, 1113, 1120, 1139, 1158, 1185, 1188, 1193, 1207, 1237, 1249, 1258, 1272, 1287, 1308, 1324, 1327, 1377, 1386, 1395, 1400, 1411, 1426, 1444, 1446, 1464, 1475, 1484, 1487, 1488, 1493, 1496, 1498, 1504, 1506, 1509, 1510, 1522, 1525, 1525, 1528, 1586, 2979, 2984, 2996, 3025, 3028, 3040, 3042, 3050, 3084, 3096, 3097, 3100, 3109, 3111, 3115, 3122, 3123, 3128, 3129, 3141, 3141, 3154, 3162, 3251
Zero-point energy: 977.1 kJ/mol
Entropy at 298.15 K (vibrations below 60 cm^-1 counted as 60): 649.2 J/(mol K)
Rotational constants (GHz): 0.400, 0.286, 0.210

### CCO[C@H]1C[C@@]1(S[C@H](c1nnon1)N(C)C)C(C)(C)C, C13H24N4O2S

Harmonic vibrations (cm^-1): 23, 32, 40, 50, 69, 73, 85, 96, 113, 136, 153, 172, 203, 236, 238, 245, 253, 260, 268, 279, 284, 308, 327, 330, 349, 359, 374, 387, 401, 408, 443, 451, 506, 517, 547, 639, 662, 679, 737, 771, 799, 823, 828, 849, 867, 881, 919, 943, 943, 947, 955, 964, 1010, 1041, 1045, 1048, 1060, 1062, 1073, 1075, 1096, 1104, 1120, 1152, 1158, 1184, 1187, 1190, 1196, 1210, 1243, 1259, 1266, 1304, 1305, 1317, 1319, 1379, 1385, 1394, 1398, 1410, 1426, 1440, 1442, 1467, 1473, 1480, 1487, 1489, 1493, 1493, 1501, 1502, 1508, 1509, 1511, 1516, 1526, 1532, 1534, 1590, 2972, 2983, 2995, 3029, 3033, 3037, 3041, 3050, 3077, 3080, 3092, 3100, 3105, 3111, 3125, 3126, 3129, 3130, 3131, 3136, 3136, 3149, 3152, 3247
Zero-point energy: 976.7 kJ/mol
Entropy at 298.15 K (vibrations below 60 cm^-1 counted as 60): 651.6 J/(mol K)
Rotational constants (GHz): 0.446, 0.218, 0.190

### O=CC[C@H](CS)B(O)O, C4H9BO3S

Harmonic vibrations (cm^-1): 47, 71, 92, 138, 149, 165, 197, 242, 293, 356, 420, 463, 485, 551, 622, 698, 736, 760, 779, 873, 909, 950, 981, 1008, 1034, 1071, 1121, 1170, 1205, 1256, 1296, 1337, 1378, 1400, 1413, 1422, 1451, 1497, 1770, 2711, 2950, 3013, 3036, 3050, 3074, 3116, 3857, 3897
Zero-point energy: 361.9 kJ/mol
Entropy at 298.15 K (vibrations below 60 cm^-1 counted as 60): 430.8 J/(mol K)
Rotational constants (GHz): 1.882, 0.918, 0.764

### C[S@](=O)C1=C[C@H]1CCO, C6H10O2S

Harmonic vibrations (cm^-1): 71, 110, 132, 151, 198, 240, 246, 296, 357, 377, 432, 464, 508, 555, 688, 706, 731, 832, 867, 917, 963, 967, 991, 1014, 1066, 1093, 1102, 1111, 1213, 1226, 1270, 1333, 1355, 1407, 1418, 1434, 1454, 1474, 1480, 1511, 1740, 3015, 3025, 3041, 3072, 3087, 3091, 3155, 3160, 3285, 3634
Zero-point energy: 401.1 kJ/mol
Entropy at 298.15 K (vibrations below 60 cm^-1 counted as 60): 408.8 J/(mol K)
Rotational constants (GHz): 1.879, 1.206, 0.916